Calculated isomers (isolated molecules, 298.15 K, ±0.012 eV)

**C15H24N4OS**

isomer: relative enthalpy (eV)
CO[C@@]1(C[C@@]23CC[C@H]2CCCN3)CCCc2nn[nH]c2S1: 0.559
CO[C@@]1(C[C@]23CC[C@@H]2CCCN3)CCCc2nn[nH]c2S1: 0.552
CO[C@@]1(C[C@@]23CC[C@@H]2CCCN3)CCCc2nn[nH]c2S1: 0.115
CO[C@@]1(C[C@]23CC[C@H]2CCCN3)CCCc2nn[nH]c2S1: 0.000

**C11H20N2O**

CN[C@@]12NCCC[C@H]1CC[C@H]2C(C)=O: 0.132
CN[C@@]12NCCC[C@H]1CC[C@@H]2C(C)=O: 0.093
CN[C@@]12NCCC[C@@H]1CC[C@@H]2C(C)=O: 0.001
CN[C@@]12NCCC[C@@H]1CC[C@H]2C(C)=O: 0.000